**Conformers of COc1ccc(/C=C\C=N/C(F)(F)F)cc1 (calculated, isolated molecules, atoms numbered as in the SMILES, hydrogens last, ±0.4 kJ/mol)**

conformer,shape,relative energy (kJ/mol)
1,C1-O2-C3-C4 -1°; C5-C6-C7-C8 38°; C7-C8-C9-N10 -170°; C9-N10-C11-F12 -66°,0.00
2,C1-O2-C3-C4 0°; C5-C6-C7-C8 -146°; C7-C8-C9-N10 -169°; C9-N10-C11-F12 -67°,0.66